# Enthalpies of homolysis (computed, gas phase, 298.15 K, some bonds left out, machine-learned potential, ±2 kJ/mol)

## C=C(CC)COC=Cc1ccc([N+](=O)[O-])cc1

| bond | radicals formed | enthalpy of homolysis (kJ/mol) |
| --- | --- | --- |
| C-C | C=[C]COC=Cc1ccc([N+](=O)[O-])cc1 + [CH2]C | 421.1 |
| C-C | [CH2]C(=C)COC=Cc1ccc([N+](=O)[O-])cc1 + [CH3] | 322.9 |
| C-C | C=[C]CC + [CH2]OC=Cc1ccc([N+](=O)[O-])cc1 | 407.7 |
| C-O | [CH2]C(=C)CC + [O]C=Cc1ccc([N+](=O)[O-])cc1 | 192.4 |
| C-O | C=C(CC)C[O] + [CH]=Cc1ccc([N+](=O)[O-])cc1 | 425.7 |
| C-C | [CH]=COCC(=C)CC + O=[N+]([O-])c1cc[c]cc1 | 499.4 |
| C-H | [CH]=C(CC)COC=Cc1ccc([N+](=O)[O-])cc1 + [H] | 468.9 |
| C-H | C=C([CH]C)COC=Cc1ccc([N+](=O)[O-])cc1 + [H] | 362.7 |
| C-H | [CH2]CC(=C)COC=Cc1ccc([N+](=O)[O-])cc1 + [H] | 427.7 |
| C-H | C=C([CH]OC=Cc1ccc([N+](=O)[O-])cc1)CC + [H] | 357.3 |
| C-H | C=C(CC)CO[C]=Cc1ccc([N+](=O)[O-])cc1 + [H] | 454.5 |
| C-H | C=C(CC)COC=[C]c1ccc([N+](=O)[O-])cc1 + [H] | 438.0 |
| C-H | C=C(CC)COC=Cc1[c]cc([N+](=O)[O-])cc1 + [H] | 473.3 |
| C-H | C=C(CC)COC=Cc1c[c]c([N+](=O)[O-])cc1 + [H] | 482.6 |

## C=C(CCO)COC=CC#N

| bond | radicals formed | enthalpy of homolysis (kJ/mol) |
| --- | --- | --- |
| C-C | C=[C]COC=CC#N + [CH2]CO | 427.9 |
| C-C | [CH2]C(=C)COC=CC#N + [CH2]O | 315.7 |
| C-O | [CH2]CC(=C)COC=CC#N + [OH] | 401.8 |
| C-C | C=[C]CCO + [CH2]OC=CC#N | 412.4 |
| C-O | [CH2]C(=C)CCO + N#CC=C[O] | 219.0 |
| C-O | C=C(C[O])CCO + [CH]=CC#N | 442.2 |
| C-C | [CH]=COCC(=C)CCO + [C]#N | 570.5 |
| C-H | [CH]=C(CCO)COC=CC#N + [H] | 470.4 |
| C-H | C=C([CH]CO)COC=CC#N + [H] | 376.4 |
| C-H | C=C(C[CH]O)COC=CC#N + [H] | 401.9 |
| O-H | C=C(CC[O])COC=CC#N + [H] | 445.8 |
| C-H | C=C([CH]OC=CC#N)CCO + [H] | 356.7 |
| C-H | C=C(CCO)CO[C]=CC#N + [H] | 458.3 |
| C-H | C=C(CCO)COC=[C]C#N + [H] | 451.9 |

## C=C(CCO)COC=Cc1ccc(F)cc1

| bond | radicals formed | enthalpy of homolysis (kJ/mol) |
| --- | --- | --- |
| C-C | C=[C]COC=Cc1ccc(F)cc1 + [CH2]CO | 428.4 |
| C-C | [CH2]C(=C)COC=Cc1ccc(F)cc1 + [CH2]O | 314.2 |
| C-O | [CH2]CC(=C)COC=Cc1ccc(F)cc1 + [OH] | 402.6 |
| C-C | C=[C]CCO + [CH2]OC=Cc1ccc(F)cc1 | 406.6 |
| C-O | [CH2]C(=C)CCO + [O]C=Cc1ccc(F)cc1 | 182.8 |
| C-O | C=C(C[O])CCO + [CH]=Cc1ccc(F)cc1 | 423.0 |
| C-C | [CH]=COCC(=C)CCO + Fc1cc[c]cc1 | 500.3 |
| C-F | C=C(CCO)COC=Cc1cc[c]cc1 + [F] | 530.3 |
| C-H | [CH]=C(CCO)COC=Cc1ccc(F)cc1 + [H] | 470.7 |
| C-H | C=C([CH]CO)COC=Cc1ccc(F)cc1 + [H] | 369.8 |
| C-H | C=C(C[CH]O)COC=Cc1ccc(F)cc1 + [H] | 400.3 |
| O-H | C=C(CC[O])COC=Cc1ccc(F)cc1 + [H] | 443.0 |
| C-H | C=C([CH]OC=Cc1ccc(F)cc1)CCO + [H] | 353.8 |
| C-H | C=C(CCO)CO[C]=Cc1ccc(F)cc1 + [H] | 455.3 |
| C-H | C=C(CCO)COC=[C]c1ccc(F)cc1 + [H] | 441.4 |
| C-H | C=C(CCO)COC=Cc1[c]cc(F)cc1 + [H] | 473.2 |
| C-H | C=C(CCO)COC=Cc1c[c]c(F)cc1 + [H] | 481.5 |

## C=C(CCl)COC=CC=O

| bond | radicals formed | enthalpy of homolysis (kJ/mol) |
| --- | --- | --- |
| C-C | C=[C]COC=CC=O + [CH2]Cl | 415.9 |
| C-Cl | [CH2]C(=C)COC=CC=O + [Cl] | 297.7 |
| C-C | C=[C]CCl + [CH2]OC=CC=O | 411.1 |
| C-O | [CH2]C(=C)CCl + [O]C=CC=O | 232.5 |
| C-O | C=C(C[O])CCl + [CH]=CC=O | 435.7 |
| C-C | [CH]=COCC(=C)CCl + [CH]=O | 421.4 |
| C-H | [CH]=C(CCl)COC=CC=O + [H] | 472.2 |
| C-H | C=C([CH]Cl)COC=CC=O + [H] | 369.7 |
| C-H | C=C([CH]OC=CC=O)CCl + [H] | 362.0 |
| C-H | C=C(CCl)CO[C]=CC=O + [H] | 462.4 |
| C-H | C=C(CCl)COC=[C]C=O + [H] | 477.1 |
| C-H | C=C(CCl)COC=C[C]=O + [H] | 375.4 |

## C=C(CCl)COC=CCO

| bond | radicals formed | enthalpy of homolysis (kJ/mol) |
| --- | --- | --- |
| C-C | C=[C]COC=CCO + [CH2]Cl | 414.7 |
| C-Cl | [CH2]C(=C)COC=CCO + [Cl] | 298.9 |
| C-C | C=[C]CCl + [CH2]OC=CCO | 408.1 |
| C-O | [CH2]C(=C)CCl + [O]C=CCO | 216.6 |
| C-O | C=C(C[O])CCl + [CH]=CCO | 422.9 |
| C-C | [CH]=COCC(=C)CCl + [CH2]O | 414.3 |
| C-O | [CH2]C=COCC(=C)CCl + [OH] | 330.1 |
| C-H | [CH]=C(CCl)COC=CCO + [H] | 471.6 |
| C-H | C=C([CH]Cl)COC=CCO + [H] | 362.3 |
| C-H | C=C([CH]OC=CCO)CCl + [H] | 357.8 |
| C-H | C=C(CCl)CO[C]=CCO + [H] | 460.5 |
| C-H | C=C(CCl)COC=[C]CO + [H] | 464.2 |
| C-H | C=C(CCl)COC=C[CH]O + [H] | 346.1 |
| O-H | C=C(CCl)COC=CC[O] + [H] | 444.1 |

## C=C(CF)COC=CN(C)C

| bond | radicals formed | enthalpy of homolysis (kJ/mol) |
| --- | --- | --- |
| C-C | C=[C]COC=CN(C)C + [CH2]F | 427.5 |
| C-F | [CH2]C(=C)COC=CN(C)C + [F] | 413.6 |
| C-C | C=[C]CF + [CH2]OC=CN(C)C | 407.1 |
| C-O | [CH2]C(=C)CF + CN(C)C=C[O] | 145.2 |
| C-O | C=C(C[O])CF + [CH]=CN(C)C | 402.7 |
| C-N | [CH]=COCC(=C)CF + C[N]C | 382.1 |
| C-N | C=C(CF)COC=C[N]C + [CH3] | 263.9 |
| C-H | [CH]=C(CF)COC=CN(C)C + [H] | 470.4 |
| C-H | C=C([CH]F)COC=CN(C)C + [H] | 360.2 |
| C-H | C=C([CH]OC=CN(C)C)CF + [H] | 345.2 |
| C-H | C=C(CF)CO[C]=CN(C)C + [H] | 457.0 |
| C-H | C=C(CF)COC=[C]N(C)C + [H] | 432.8 |
| C-H | [CH2]N(C)C=COCC(=C)CF + [H] | 382.1 |